## Bond dissociation enthalpies, calculated (isolated molecules, 298.15 K, machine-learned potential, ±0.6 kcal/mol)

### O=c1ccn(-c2ccc([N+](=O)[O-])cc2)cc1

| bond | radicals formed | bond dissociation enthalpy (kcal/mol) |
| --- | --- | --- |
| C-H | O=c1ccn(-c2c[c]c([N+](=O)[O-])cc2)cc1 + [H] | 116.0 |
| C-H | O=c1[c]cn(-c2ccc([N+](=O)[O-])cc2)cc1 + [H] | 116.0 |
| C-H | O=c1ccn(-c2[c]cc([N+](=O)[O-])cc2)cc1 + [H] | 113.9 |
| C-H | O=c1c[c]n(-c2ccc([N+](=O)[O-])cc2)cc1 + [H] | 111.6 |
| C-N | O=C1C=C[N]C=C1 + O=[N+]([O-])c1cc[c]cc1 | 89.1 |
| C-N | O=c1ccn(-c2cc[c]cc2)cc1 + O=[N+][O-] | 72.9 |

### CC(C)(C)COCCN

| bond | radicals formed | bond dissociation enthalpy (kcal/mol) |
| --- | --- | --- |
| C-H | [CH2]C(C)(C)COCCN + [H] | 102.5 |
| N-H | CC(C)(C)COCC[NH] + [H] | 100.6 |
| C-H | CC(C)(C)[CH]OCCN + [H] | 96.1 |
| C-H | CC(C)(C)CO[CH]CN + [H] | 95.5 |
| C-H | CC(C)(C)COC[CH]N + [H] | 91.7 |
| C-C | [CH3] + C[C](C)COCCN | 88.8 |
| C-O | [CH2]C(C)(C)C + NCC[O] | 87.4 |
| C-N | [CH2]COCC(C)(C)C + [NH2] | 87.2 |
| C-O | CC(C)(C)C[O] + [CH2]CN | 86.6 |
| C-C | C[C](C)C + [CH2]OCCN | 84.9 |
| C-C | [CH2]OCC(C)(C)C + [CH2]N | 80.4 |